## Isomers of C6H13NO3S (calculated, isolated molecules, 298.15 K, ±0.9 kJ/mol)

| isomer | ΔH relative to the lowest isomer listed (kJ/mol) |
| --- | --- |
| CS(=O)(=O)[C@@H]1C[C@@H](O)CCN1 | 0 |
| CS(=O)(=O)[C@@H]1C[C@H](O)CCN1 | 0 |